## Enthalpies of isomers of C5H8OS (computed, gas phase, 298.15 K, ±0.17 kcal/mol)

isomer	relative enthalpy (kcal/mol)
C=C[C@H](O)/C=C\S	0.0
C=C[C@H](O)/C=C/S	0.1